Calculated positions (Å), displacements from the relaxed shape (Å), forces (eV/Å, ±0.009) and work on the way back, half of force times distance (eV), a distorted molecule. Atoms in the order of the SMILES, hydrogens last

## C[Si](C)(C)[C@H](O)/C=C/CO

C1: at (1.890, -0.481, 0.832); moved by (-0.027, 0.080, 0.010); force (1.649, -3.967, 0.668); work (0.178)
Si2: at (0.966, -0.970, -0.676); moved by (0.056, -0.027, 0.022); force (-1.832, 1.097, -1.136); work (0.079)
C3: at (-0.227, -2.421, -0.447); moved by (-0.038, 0.007, -0.031); force (0.123, -0.363, -0.728); work (-0.008)
C4: at (2.019, -1.233, -2.202); moved by (0.004, -0.017, -0.029); force (-5.388, -2.440, 1.265); work (0.008)
C5: at (-0.164, 0.593, -0.996); moved by (0.042, 0.038, 0.071); force (-1.155, -1.344, -3.053); work (0.158)
O6: at (0.648, 1.723, -1.377); moved by (-0.034, 0.073, -0.079); force (1.992, -3.615, 0.822); work (0.198)
C7: at (-1.153, 0.782, 0.094); moved by (0.030, -0.025, 0.060); force (2.258, 3.007, -0.558); work (0.020)
C8: at (-1.170, 1.871, 0.863); moved by (-0.074, 0.066, -0.053); force (0.252, -0.689, 1.756); work (0.079)
C9: at (-2.193, 1.962, 2.052); moved by (-0.119, -0.081, 0.025); force (4.466, 4.470, -0.785); work (0.457)
O10: at (-3.057, 0.968, 2.173); moved by (-0.039, -0.038, -0.032); force (-0.073, -4.017, 1.100); work (-0.060)
H11: at (1.286, -0.419, 1.725); moved by (0.011, -0.014, 0.035); force (-0.207, 0.381, 0.125); work (0.002)
H12: at (2.558, 0.317, 0.693); moved by (0.057, -0.029, 0.023); force (0.534, 1.305, -0.097); work (0.005)
H13: at (2.617, -1.409, 1.054); moved by (0.012, -0.033, 0.003); force (-1.348, 1.767, -0.318); work (0.038)
H14: at (-0.897, -2.270, 0.403); moved by (-0.070, 0.024, -0.056); force (-0.031, -0.038, -0.143); work (-0.005)
H15: at (-0.837, -2.649, -1.385); moved by (-0.003, -0.036, -0.108); force (0.832, 0.427, 1.261); work (0.077)
H16: at (0.391, -3.311, -0.227); moved by (-0.018, 0.015, 0.027); force (-0.366, 0.177, -0.098); work (-0.003)
H17: at (2.545, -0.447, -2.306); moved by (-0.084, -0.113, 0.047); force (3.986, 5.672, -0.888); work (0.509)
H18: at (1.463, -1.391, -3.102); moved by (0.032, 0.018, -0.028); force (-0.519, -0.204, -0.345); work (0.005)
H19: at (2.604, -2.021, -2.007); moved by (-0.076, 0.047, 0.009); force (2.345, -3.047, 0.407); work (0.159)
H20: at (-0.839, 0.351, -1.975); moved by (-0.067, 0.023, 0.007); force (1.350, 0.160, 1.929); work (0.037)
H21: at (0.127, 2.457, -1.362); moved by (-0.020, 0.019, 0.075); force (-2.270, 3.126, 0.042); work (-0.054)
H22: at (-1.972, 0.188, 0.165); moved by (0.043, 0.074, 0.063); force (-2.048, -2.205, -0.007); work (0.126)
H23: at (-0.297, 2.556, 0.875); moved by (-0.029, 0.052, 0.019); force (-0.856, -0.214, -0.038); work (-0.006)
H24: at (-2.644, 2.956, 1.818); moved by (0.015, 0.015, -0.006); force (-0.563, -0.855, 0.734); work (0.013)
H25: at (-1.497, 2.152, 2.973); moved by (0.027, -0.079, 0.017); force (-1.354, -0.373, -1.121); work (0.013)
H26: at (-2.484, 0.170, 2.465); moved by (0.052, -0.038, 0.033); force (-1.777, 1.783, -0.796); work (0.093)

Sum of the work: 2.116 eV. Energy above the relaxed shape: 2.088 eV